Calculated binding of pairs of molecules (gas phase, best geometry found, against the relaxed molecules far apart, from a machine-learned potential, ±0.4 kJ/mol)

pair: interaction energy (kJ/mol)
- CO/C=C/OC with dimethyl sulfide, CSC: -14
- NCSCF with benzonitrile, N#Cc1ccccc1: -20
- CN(C=O)CO with c1cnc[nH]1: -51